# Isomers, computed (isolated molecules, 298.15 K)

## C7H15PSSi (±0.2 kcal/mol)

isomer: ΔH relative to the lowest isomer listed (kcal/mol)
C=C[C@H](S/C=C/[SiH3])P(C)C: 0.0
C=C[C@H](S/C=C\[SiH3])P(C)C: 1.1

## C7H11BrO3 (±0.5 kcal/mol)

CC(=O)[C@H](Br)CCCC(=O)O: 0.0
CC(=O)O[C@H]1CCC[C@H](Br)O1: 8.1
C=C[C@H](Br)OC(=O)CCCO: 29.6
C=C[C@H](CCO)OC(=O)CBr: 30.7
CC(=O)O[C@H](Br)CC[C@H]1CO1: 36.4

## C11H23ClN2O (±0.2 kcal/mol)

CC(C)[C@H]1C[C@@H](Cl)[C@H](N(C)C)[C@@H](NO)C1: 0.0
CC(C)[C@H]1C[C@H](Cl)[C@@H](N(C)C)[C@@H](NO)C1: 5.1
CC(C)[C@H]1C[C@@H](Cl)[C@@H](N(C)C)[C@@H](NO)C1: 5.3

## C6H13N3O (±0.2 kcal/mol)

CC(=O)[C@H]1NCC[C@@H]1NN: 0.0
CC(=O)[C@H]1NCC[C@H]1NN: 1.5

## C9H10O2 (±0.2 kcal/mol)

C#C/C=C\[C@H](OC=C)[C@@H]1CO1: 0.0
C#C/C=C\[C@H](OC=C)[C@H]1CO1: 0.1
C#C/C=C/[C@H](OC=C)[C@H]1CO1: 0.4
C#C/C=C/[C@H](OC=C)[C@@H]1CO1: 0.7

## C7H8N2O2 (±0.2 kcal/mol)

CC(=O)CCC(=O)/N=C/C#N: 0.0
CC(=O)CCC(=O)/N=C\C#N: 2.2